Bonds broken and formed (calculated, isolated molecules, 298.15 K, bond dissociation enthalpies in kJ/mol, ±2 kJ/mol):

COCC#CC(=O)OC + Cl (hydrogen chloride) -> CCl (chloromethane) + COCC#CC(=O)O: ΔH -9 kJ/mol
  broken: C-O in COCC#CC(=O)OC 368, Cl-H in Cl (hydrogen chloride) 431
  formed: C-Cl in CCl (chloromethane) 350, O-H in COCC#CC(=O)O 458

NNc1nnsn1 + [H][H] (hydrogen) -> N (ammonia) + Nc1nnsn1: ΔH -169 kJ/mol
  broken: N-N in NNc1nnsn1 259, H-H in [H][H] (hydrogen) 435
  formed: N-H in N (ammonia) 449, N-H in Nc1nnsn1 414

CC(C(=O)O)S(C)(=O)=O + Br (hydrogen bromide) -> O=C(O)Br + CCS(C)(=O)=O: ΔH 32 kJ/mol
  broken: C-C in CC(C(=O)O)S(C)(=O)=O 375, Br-H in Br (hydrogen bromide) 365
  formed: C-Br in O=C(O)Br 288, C-H in CCS(C)(=O)=O 420

C=C(CCO)C1CO1 + [H][H] (hydrogen) -> C=C(CC)C1CO1 + O (water): ΔH -87 kJ/mol
  broken: C-O in C=C(CCO)C1CO1 399, H-H in [H][H] (hydrogen) 435
  formed: C-H in C=C(CC)C1CO1 425, O-H in O (water) 496